## Molecules in contact (calculated, isolated molecules, best geometry found, against the relaxed molecules far apart, machine-learned potential, ±0.1 kcal/mol)

| pair | binding energy (kcal/mol) | closest contact |
| --- | --- | --- |
| CSCCCBr with c1ccoc1 (furan) | 4.1 | H···O 2.56 Å |
| [NH4+] (ammonium) with O=C=O (carbon dioxide) | 9.2 | H···O 1.81 Å |